Computed isomers of C11H19BrN2O2 (gas phase, 298.15 K, ±3 kJ/mol)

isomer: ΔH relative to the lowest isomer listed (kJ/mol)
CO[C@]1(Br)N[C@@H]2CCCC[C@H]2C[C@H]1C(N)=O: 0
OCC[C@H]1C[C@H]2C[C@@H](Br)[C@H]2N[C@@H](/C=N/O)C1: 341
NC[C@]12CC[C@H](Br)C[C@H]1O[C@@H](C(N)=O)CC2: 7
CC(C)O/N=C/[C@]12C[C@H](Br)OC[C@H]1CCN2: 287